Conformers (computed, isolated molecules, atoms numbered as in the SMILES, hydrogens last, from a machine-learned potential, ±0.1 kcal/mol):

**F[C@@H](Cl)Cc1cccs1**

conformer: shape | energy above the lowest (kcal/mol)
1: F1-C2-C4-C5 65°; C2-C4-C5-C6 -84° | 0.00
2: F1-C2-C4-C5 172°; C2-C4-C5-C6 96° | 0.03
3: F1-C2-C4-C5 -63°; C2-C4-C5-C6 -108° | 0.77

**C#CC[C@@](O)(C#N)CCC#N**

1: C2-C3-C4-O5 -55°; C3-C4-O5-H15 52°; C3-C4-C8-C9 179°; C4-C8-C9-C10 -179° | 0.00
2: C2-C3-C4-O5 -56°; C3-C4-O5-H15 50°; C3-C4-C8-C9 66°; C4-C8-C9-C10 -81° | 1.24
3: C2-C3-C4-O5 57°; C3-C4-O5-H15 -47°; C3-C4-C8-C9 -179°; C4-C8-C9-C10 -174° | 1.31
4: C2-C3-C4-O5 -54°; C3-C4-O5-H15 51°; C3-C4-C8-C9 -64°; C4-C8-C9-C10 -178° | 1.79
5: C2-C3-C4-O5 58°; C3-C4-O5-H15 -59°; C3-C4-C8-C9 171°; C4-C8-C9-C10 -80° | 2.09